Calculated conformers (isolated molecules, atoms numbered as in the SMILES, hydrogens last, ±0.004 eV)

**NC(=O)[C@]1(F)CCC[C@@H]2O[C@H](NC(=O)Nc3ccco3)CC[C@]21N**

conformer	shape	relative energy (eV)
1	H25-N1-C2-O3 -1°; N1-C2-C4-F5 1°; O10-C11-N12-C13 -53°; C11-N12-C13-O14 172°; N12-C13-N15-C16 -178°; C2 on C4 equatorial; F5 on C4 axial; O10 on C9 equatorial; C22 on C23 equatorial; N24 on C23 axial; C8 on C9 equatorial; N12 on C11 equatorial; N24 on C23 axial; C4 on C23 equatorial; hydrogen bond N15-H···O10 2.26 Å; hydrogen bond N15-H···N24 2.19 Å; hydrogen bond N24-H···O3 2.19 Å	0.000
2	H25-N1-C2-O3 -1°; N1-C2-C4-F5 -3°; O10-C11-N12-C13 81°; C11-N12-C13-O14 19°; N12-C13-N15-C16 19°; C2 on C4 equatorial; F5 on C4 axial; O10 on C9 equatorial; C22 on C23 equatorial; N24 on C23 axial; C8 on C9 equatorial; N12 on C11 equatorial; N24 on C23 axial; C4 on C23 equatorial; hydrogen bond N24-H···O3 2.09 Å	0.032
3	H25-N1-C2-O3 178°; N1-C2-C4-F5 6°; O10-C11-N12-C13 157°; C11-N12-C13-O14 -5°; N12-C13-N15-C16 20°; C2 on C4 equatorial; F5 on C4 axial; O10 on C9 equatorial; C22 on C23 equatorial; N24 on C23 axial; C8 on C9 equatorial; N12 on C11 equatorial; N24 on C23 axial; C4 on C23 equatorial; hydrogen bond N24-H···O3 2.15 Å	0.036
4	H25-N1-C2-O3 -168°; N1-C2-C4-F5 172°; O10-C11-N12-C13 74°; C11-N12-C13-O14 157°; N12-C13-N15-C16 -178°; C2 on C4 equatorial; F5 on C4 axial; O10 on C9 equatorial; C22 on C23 equatorial; N24 on C23 axial; C8 on C9 equatorial; N12 on C11 equatorial; N24 on C23 axial; C4 on C23 equatorial; hydrogen bond N1-H···N24 2.27 Å; hydrogen bond N15-H···O10 2.06 Å	0.115
5	H25-N1-C2-O3 -8°; N1-C2-C4-F5 -167°; O10-C11-N12-C13 156°; C11-N12-C13-O14 -6°; N12-C13-N15-C16 17°; C2 on C4 equatorial; F5 on C4 axial; O10 on C9 equatorial; C22 on C23 equatorial; N24 on C23 axial; C8 on C9 equatorial; N12 on C11 equatorial; N24 on C23 axial; C4 on C23 equatorial; hydrogen bond N1-H···N24 1.99 Å	0.194

**C=C[C@H](OC(=O)CCC)c1ccc(OC)cc1**

conformer	shape	relative energy (eV)
1	C1-C2-C3-O4 -1°; C2-C3-O4-C5 156°; C3-O4-C5-O6 -6°; O4-C5-C7-C8 -115°; C5-C7-C8-C9 60°	0.000
2	C1-C2-C3-O4 -1°; C2-C3-O4-C5 153°; C3-O4-C5-O6 -5°; O4-C5-C7-C8 153°; C5-C7-C8-C9 -69°	0.021
3	C1-C2-C3-O4 0°; C2-C3-O4-C5 153°; C3-O4-C5-O6 -5°; O4-C5-C7-C8 171°; C5-C7-C8-C9 177°	0.028
4	C1-C2-C3-O4 -1°; C2-C3-O4-C5 150°; C3-O4-C5-O6 -2°; O4-C5-C7-C8 49°; C5-C7-C8-C9 58°	0.034
5	C1-C2-C3-O4 132°; C2-C3-O4-C5 158°; C3-O4-C5-O6 -5°; O4-C5-C7-C8 166°; C5-C7-C8-C9 -70°	0.039